Calculated electron affinities of radicals (gas phase, 298.15 K, machine-learned potential, ±0.5 kcal/mol)

radical,anion,electron affinity (kcal/mol)
C[N]C1CCNC(Cl)C1,C[N-]C1CCNC(Cl)C1,22.7
NC=C[CH]C(N)=O,NC=C[CH-]C(N)=O,25.8
N#C[C]1CCCC(c2ccccc2)C1,N#C[C-]1CCCC(c2ccccc2)C1,32.3
[NH]C=CCC(N)=O,[NH-]C=CCC(N)=O,42.0
CC(C)C[C](C=O)Oc1ccccc1,CC(C)C[C-](C=O)Oc1ccccc1,42.9
CC(=O)[C]1CCCC1F,CC(=O)[C-]1CCCC1F,46.8
O=C([C]1CC1)c1cccs1,O=C(c1cccs1)[C-]1CC1,46.9
[CH2]C(=O)C1CCCC1F,[CH2-]C(=O)C1CCCC1F,49.6
O=C[CH]Oc1cccc(C=O)c1,O=C[CH-]Oc1cccc(C=O)c1,51.5
CC(C)(C)c1cscc1[S],CC(C)(C)c1cscc1[S-],54.0
CC(C)(C)[CH]C(=O)Cl,CC(C)(C)[CH-]C(=O)Cl,58.0
N#Cc1ccc(C(CO)=N[O])cc1,N#Cc1ccc(C(CO)=N[O-])cc1,63.4
[NH]C(=O)CC=CN,[NH-]C(=O)CC=CN,70.0
CC#CC(=S)[CH]C(=O)O,CC#CC(=S)[CH-]C(=O)O,80.2
CC#CC(=S)CC([O])=O,CC#CC(=S)CC(=O)[O-],87.9